Computed conformers (isolated molecules, atoms numbered as in the SMILES, hydrogens last, ±0.004 eV):

CCO[C@@H]1CCO[C@@H](S)N1[C@](C)(O)C(N)=O

conformer  shape                                                                                                                                                                                      ΔE (eV)
1          C1-C2-O3-C4 79°; C2-O3-C4-C5 -171°; O7-C8-S9-H28 170°; C8-N10-C11-C12 169°; N10-C11-O13-H32 -25°; O3 on C4 axial; S9 on C8 equatorial; C11 on N10 axial; hydrogen bond O13-H···O7 1.97 Å   0.000
2          C1-C2-O3-C4 -95°; C2-O3-C4-C5 -169°; O7-C8-S9-H28 171°; C8-N10-C11-C12 169°; N10-C11-O13-H32 -25°; O3 on C4 axial; S9 on C8 equatorial; C11 on N10 axial; hydrogen bond O13-H···O7 1.97 Å  0.009
3          C1-C2-O3-C4 -178°; C2-O3-C4-C5 -149°; O7-C8-S9-H28 168°; C8-N10-C11-C12 53°; N10-C11-O13-H32 51°; O3 on C4 equatorial; S9 on C8 axial; C11 on N10 axial; hydrogen bond O13-H···O7 2.22 Å   0.013
4          C1-C2-O3-C4 -178°; C2-O3-C4-C5 -171°; O7-C8-S9-H28 56°; C8-N10-C11-C12 162°; N10-C11-O13-H32 1°; O3 on C4 axial; S9 on C8 equatorial; C11 on N10 axial; hydrogen bond O13-H···O7 1.91 Å    0.065
5          C1-C2-O3-C4 -175°; C2-O3-C4-C5 -61°; O7-C8-S9-H28 -48°; C8-N10-C11-C12 34°; N10-C11-O13-H32 -128°; hydrogen bond O13-H···O16 1.93 Å                                                        0.104

CCO[C@@H]1CCO[C@@H]2CC[C@@H](F)C[C@@H]12

conformer  shape                                ΔE (eV)
1          C1-C2-O3-C4 -173°; C2-O3-C4-C5 -73°  0.000
2          C1-C2-O3-C4 177°; C2-O3-C4-C5 -81°   0.039
3          C1-C2-O3-C4 -84°; C2-O3-C4-C5 -85°   0.046
4          C1-C2-O3-C4 110°; C2-O3-C4-C5 -70°   0.074

CCO[C@@H]1CCO[C@@H]2CC[C@H](F)C[C@@H]12

conformer  shape                                                                                                                                                              ΔE (eV)
1          C1-C2-O3-C4 -173°; C2-O3-C4-C5 -71°; O3 on C4 equatorial; C9 on C8 equatorial; C13 on C14 equatorial; O7 on C8 equatorial; F12 on C11 axial; C4 on C14 equatorial  0.000
2          C1-C2-O3-C4 -84°; C2-O3-C4-C5 -85°; O3 on C4 equatorial; C9 on C8 equatorial; C13 on C14 equatorial; O7 on C8 equatorial; F12 on C11 axial; C4 on C14 equatorial   0.048
3          C1-C2-O3-C4 71°; C2-O3-C4-C5 -112°; O3 on C4 equatorial; C9 on C8 equatorial; C13 on C14 equatorial; O7 on C8 equatorial; F12 on C11 axial; C4 on C14 equatorial   0.074
4          C1-C2-O3-C4 111°; C2-O3-C4-C5 -69°; O3 on C4 equatorial; C9 on C8 equatorial; C13 on C14 equatorial; O7 on C8 equatorial; F12 on C11 axial; C4 on C14 equatorial   0.074

CCO[C@@H]1CCO[C@@H]2CC[C@H](F)C[C@H]12

conformer  shape                                                                                                                                                         ΔE (eV)
1          C1-C2-O3-C4 174°; C2-O3-C4-C5 -170°; O3 on C4 equatorial; C9 on C8 equatorial; C13 on C14 axial; O7 on C8 axial; F12 on C11 equatorial; C4 on C14 equatorial  0.000
2          C1-C2-O3-C4 -176°; C2-O3-C4-C5 -71°; O3 on C4 equatorial; C9 on C8 equatorial; C13 on C14 axial; O7 on C8 axial; F12 on C11 equatorial; C4 on C14 equatorial  0.018
3          C1-C2-O3-C4 84°; C2-O3-C4-C5 -158°; O3 on C4 equatorial; C9 on C8 equatorial; C13 on C14 axial; O7 on C8 axial; F12 on C11 equatorial; C4 on C14 equatorial   0.068
4          C1-C2-O3-C4 -85°; C2-O3-C4-C5 -83°; O3 on C4 equatorial; C9 on C8 equatorial; C13 on C14 axial; O7 on C8 axial; F12 on C11 equatorial; C4 on C14 equatorial   0.073
5          C1-C2-O3-C4 -75°; C2-O3-C4-C5 -116°; O3 on C4 equatorial; C9 on C8 equatorial; C13 on C14 axial; O7 on C8 axial; F12 on C11 equatorial; C4 on C14 equatorial  0.094

CCOC1CCOCC1

conformer  shape                                                     ΔE (eV)
1          C1-C2-O3-C4 -177°; C2-O3-C4-C5 -74°; O3 on C4 equatorial  0.000
2          C1-C2-O3-C4 180°; C2-O3-C4-C5 159°; O3 on C4 axial        0.011
3          C1-C2-O3-C4 84°; C2-O3-C4-C5 -157°; O3 on C4 equatorial   0.055
4          C1-C2-O3-C4 -84°; C2-O3-C4-C5 154°; O3 on C4 axial        0.059
5          C1-C2-O3-C4 -176°; C2-O3-C4-C5 -60°; O3 on C4 equatorial  0.093

CCO[C@@H]1CCOC[C@@H]2NC[C@@H](C)[C@@H]21

conformer  shape                                ΔE (eV)
1          C1-C2-O3-C4 -172°; C2-O3-C4-C5 -70°  0.000
2          C1-C2-O3-C4 -83°; C2-O3-C4-C5 -86°   0.047
3          C1-C2-O3-C4 -84°; C2-O3-C4-C5 -80°   0.097
4          C1-C2-O3-C4 179°; C2-O3-C4-C5 -81°   0.104
5          C1-C2-O3-C4 178°; C2-O3-C4-C5 -156°  0.108